Relaxed molecules: calculated positions (bohr); atoms in the order of the SMILES, hydrogens last

c1ccc(-c2ccc(C3CC3)s2)cc1

Bonds of each atom but hydrogen, with their lengths:
C1: C2 2.629, C14 2.627, H15 2.043
C2: C1 2.629, C3 2.621, H16 2.042
C3: C2 2.621, C4 2.645, H17 2.042
C4: C3 2.645, C5 2.770, C13 2.642
C5: C4 2.770, C6 2.590, S12 3.262
C6: C5 2.590, C7 2.684, H18 2.040
C7: C6 2.684, C8 2.584, H19 2.040
C8: C7 2.584, C9 2.791, S12 3.259
C9: C8 2.791, C10 2.838, C11 2.850, H20 2.047
C10: C9 2.838, C11 2.837, H21 2.040, H22 2.040
C11: C9 2.850, C10 2.837, H23 2.039, H24 2.040
S12: C5 3.262, C8 3.259
C13: C4 2.642, C14 2.626, H25 2.045
C14: C1 2.627, C13 2.626, H26 2.043

| atom | x (bohr) | y (bohr) | z (bohr) |
| --- | --- | --- | --- |
| C1 | -4.499 | -4.942 | -5.929 |
| C2 | -5.713 | -2.761 | -5.104 |
| C3 | -4.572 | -1.200 | -3.334 |
| C4 | -2.178 | -1.779 | -2.371 |
| C5 | -0.979 | -0.100 | -0.523 |
| C6 | -1.324 | 2.448 | -0.210 |
| C7 | 0.147 | 3.476 | 1.786 |
| C8 | 1.614 | 1.717 | 2.982 |
| C9 | 3.364 | 2.055 | 5.130 |
| C10 | 4.723 | 4.527 | 5.445 |
| C11 | 6.170 | 2.216 | 4.660 |
| S12 | 1.179 | -1.225 | 1.649 |
| C13 | -0.974 | -3.975 | -3.211 |
| C14 | -2.128 | -5.545 | -4.971 |
| H15 | -5.394 | -6.160 | -7.303 |
| H16 | -7.565 | -2.287 | -5.823 |
| H17 | -5.549 | 0.461 | -2.658 |
| H18 | -2.562 | 3.552 | -1.398 |
| H19 | 0.126 | 5.444 | 2.324 |
| H20 | 2.815 | 1.109 | 6.860 |
| H21 | 4.404 | 5.958 | 4.026 |
| H22 | 4.980 | 5.231 | 7.342 |
| H23 | 6.781 | 2.105 | 2.718 |
| H24 | 7.413 | 1.343 | 6.022 |
| H25 | 0.888 | -4.438 | -2.504 |
| H26 | -1.166 | -7.233 | -5.602 |

COCOC(=O)/C=C\[N+](=O)[O-]

Bonds of each atom but hydrogen, with their lengths:
C1: O2 2.688, H12 2.050, H13 2.063, H14 2.057
O2: C1 2.688, C3 2.580
C3: O2 2.580, O4 2.746, H15 2.062, H16 2.051
O4: C3 2.746, C5 2.510
C5: O4 2.510, O6 2.272, C7 2.825
O6: C5 2.272
C7: C5 2.825, C8 2.507, H17 2.043
C8: C7 2.507, N9 2.750, H18 2.035
N9: C8 2.750, O10 2.311, O11 2.308
O10: N9 2.311
O11: N9 2.308

| atom | x (bohr) | y (bohr) | z (bohr) |
| --- | --- | --- | --- |
| C1 | -4.243 | -2.382 | 1.079 |
| O2 | -3.732 | -2.846 | -1.519 |
| C3 | -1.213 | -2.791 | -2.075 |
| O4 | -0.355 | -0.189 | -1.887 |
| C5 | 2.139 | 0.092 | -1.918 |
| O6 | 3.650 | -1.539 | -2.388 |
| C7 | 2.911 | 2.769 | -1.450 |
| C8 | 2.862 | 3.958 | 0.756 |
| N9 | 1.925 | 2.767 | 3.051 |
| O10 | 1.528 | 4.188 | 4.830 |
| O11 | 1.604 | 0.481 | 3.064 |
| H12 | -6.240 | -2.753 | 1.359 |
| H13 | -3.127 | -3.644 | 2.269 |
| H14 | -3.818 | -0.432 | 1.577 |
| H15 | -0.072 | -3.900 | -0.763 |
| H16 | -0.956 | -3.431 | -4.007 |
| H17 | 3.666 | 3.774 | -3.061 |
| H18 | 3.466 | 5.875 | 1.077 |

CC#CCSCC(F)F

Bonds of each atom but hydrogen, with their lengths:
C1: C2 2.759, H10 2.058, H11 2.057, H12 2.055
C2: C1 2.759, C3 2.280
C3: C2 2.280, C4 2.748
C4: C3 2.748, S5 3.443, H13 2.054, H14 2.058
S5: C4 3.443, C6 3.397
C6: S5 3.397, C7 2.844, H15 2.057, H16 2.059
C7: C6 2.844, F8 2.570, F9 2.572, H17 2.057
F8: C7 2.570
F9: C7 2.572

| atom | x (bohr) | y (bohr) | z (bohr) |
| --- | --- | --- | --- |
| C1 | -1.262 | -0.938 | 5.987 |
| C2 | 0.055 | 0.213 | 3.853 |
| C3 | 1.157 | 1.188 | 2.111 |
| C4 | 2.414 | 2.306 | -0.062 |
| S5 | 3.381 | -0.030 | -2.399 |
| C6 | 0.416 | -1.561 | -3.034 |
| C7 | -1.251 | -0.100 | -4.816 |
| F8 | -3.340 | -1.492 | -5.368 |
| F9 | -2.079 | 2.067 | -3.706 |
| H10 | -1.473 | 0.419 | 7.520 |
| H11 | -3.137 | -1.572 | 5.428 |
| H12 | -0.217 | -2.558 | 6.700 |
| H13 | 1.211 | 3.711 | -0.954 |
| H14 | 4.172 | 3.218 | 0.496 |
| H15 | 0.869 | -3.368 | -3.907 |
| H16 | -0.591 | -1.911 | -1.272 |
| H17 | -0.325 | 0.410 | -6.580 |